# Conformers (calculated, isolated molecules, atoms numbered as in the SMILES, hydrogens last, ±0.1 kcal/mol)

## CN(C)C/C=C\CC1CC1

conformer: shape | energy above the lowest (kcal/mol)
- 1: C1-N2-C4-C5 -69°; N2-C4-C5-C6 120°; C5-C6-C7-C8 -119°; C6-C7-C8-C9 -82° | 0.00
- 2: C1-N2-C4-C5 -68°; N2-C4-C5-C6 130°; C5-C6-C7-C8 -125°; C6-C7-C8-C9 155° | 0.02
- 3: C1-N2-C4-C5 -170°; N2-C4-C5-C6 -122°; C5-C6-C7-C8 -113°; C6-C7-C8-C9 -83° | 0.19
- 4: C1-N2-C4-C5 -168°; N2-C4-C5-C6 -120°; C5-C6-C7-C8 -107°; C6-C7-C8-C9 156° | 0.27
- 5: C1-N2-C4-C5 -67°; N2-C4-C5-C6 140°; C5-C6-C7-C8 -112°; C6-C7-C8-C9 -29° | 0.76

## CN(C)C/C=C\CCN

- 1: C1-N2-C4-C5 66°; N2-C4-C5-C6 -140°; C5-C6-C7-C8 112°; C6-C7-C8-N9 -67°; C7-C8-N9-H24 60° | 0.00
- 2: C1-N2-C4-C5 -67°; N2-C4-C5-C6 135°; C5-C6-C7-C8 -117°; C6-C7-C8-N9 64°; C7-C8-N9-H24 -55° | 0.28
- 3: C1-N2-C4-C5 -170°; N2-C4-C5-C6 -128°; C5-C6-C7-C8 106°; C6-C7-C8-N9 176°; C7-C8-N9-H24 -60° | 0.93
- 4: C1-N2-C4-C5 -168°; N2-C4-C5-C6 -119°; C5-C6-C7-C8 -107°; C6-C7-C8-N9 -177°; C7-C8-N9-H24 -59° | 0.98
- 5: C1-N2-C4-C5 -169°; N2-C4-C5-C6 -120°; C5-C6-C7-C8 -108°; C6-C7-C8-N9 -175°; C7-C8-N9-H24 178° | 1.04

## CN(C)C/C=C/CCO

- 1: C1-N2-C4-C5 -163°; N2-C4-C5-C6 16°; C5-C6-C7-C8 108°; C6-C7-C8-O9 -64°; C7-C8-O9-H24 45° | 0.00
- 2: C1-N2-C4-C5 70°; N2-C4-C5-C6 -123°; C5-C6-C7-C8 -13°; C6-C7-C8-O9 -66°; C7-C8-O9-H24 55° | 0.35
- 3: C1-N2-C4-C5 -169°; N2-C4-C5-C6 -125°; C5-C6-C7-C8 -116°; C6-C7-C8-O9 -175°; C7-C8-O9-H24 -63° | 0.52
- 4: C1-N2-C4-C5 -170°; N2-C4-C5-C6 -124°; C5-C6-C7-C8 -116°; C6-C7-C8-O9 -176°; C7-C8-O9-H24 -178° | 0.52
- 5: C1-N2-C4-C5 68°; N2-C4-C5-C6 -125°; C5-C6-C7-C8 115°; C6-C7-C8-O9 177°; C7-C8-O9-H24 178° | 0.55

## CN(C)C/C=C\CCO

- 1: C1-N2-C4-C5 -172°; N2-C4-C5-C6 75°; C5-C6-C7-C8 -101°; C6-C7-C8-O9 74°; C7-C8-O9-H24 -14°; hydrogen bond O9-H···N2 1.88 Å | 0.00
- 2: C1-N2-C4-C5 -175°; N2-C4-C5-C6 82°; C5-C6-C7-C8 -22°; C6-C7-C8-O9 -61°; C7-C8-O9-H24 80°; hydrogen bond O9-H···N2 1.86 Å | 2.52
- 3: C1-N2-C4-C5 -167°; N2-C4-C5-C6 -118°; C5-C6-C7-C8 -102°; C6-C7-C8-O9 63°; C7-C8-O9-H24 -54° | 2.76
- 4: C1-N2-C4-C5 -169°; N2-C4-C5-C6 -125°; C5-C6-C7-C8 -84°; C6-C7-C8-O9 -58°; C7-C8-O9-H24 64° | 4.09
- 5: C1-N2-C4-C5 -170°; N2-C4-C5-C6 -126°; C5-C6-C7-C8 110°; C6-C7-C8-O9 174°; C7-C8-O9-H24 63° | 4.33

## CN(C)C/C=C\CN(C)C

- 1: C1-N2-C4-C5 68°; N2-C4-C5-C6 -130°; C5-C6-C7-N8 130°; C6-C7-N8-C9 170° | 0.00
- 2: C1-N2-C4-C5 70°; N2-C4-C5-C6 -121°; C5-C6-C7-N8 -121°; C6-C7-N8-C9 70° | 0.44
- 3: C1-N2-C4-C5 176°; N2-C4-C5-C6 -72°; C5-C6-C7-N8 -128°; C6-C7-N8-C9 -170° | 1.02
- 4: C1-N2-C4-C5 61°; N2-C4-C5-C6 72°; C5-C6-C7-N8 -130°; C6-C7-N8-C9 68° | 1.08
- 5: C1-N2-C4-C5 67°; N2-C4-C5-C6 -130°; C5-C6-C7-N8 68°; C6-C7-N8-C9 63° | 1.08

## CN(C)C/C=C\CS

- 1: C1-N2-C4-C5 176°; N2-C4-C5-C6 -69°; C5-C6-C7-S8 97°; C6-C7-S8-H21 -67° | 0.00
- 2: C1-N2-C4-C5 -170°; N2-C4-C5-C6 -125°; C5-C6-C7-S8 112°; C6-C7-S8-H21 -59° | 0.43
- 3: C1-N2-C4-C5 70°; N2-C4-C5-C6 -122°; C5-C6-C7-S8 -109°; C6-C7-S8-H21 58° | 0.74
- 4: C1-N2-C4-C5 69°; N2-C4-C5-C6 -117°; C5-C6-C7-S8 112°; C6-C7-S8-H21 63° | 1.26